Geometry and vibrations (computed, gas phase, Å, at the energy minimum):

CC(=O)c1nc(C(=O)N[C@H]2CCC[C@H](Cl)[C@@]2(CO)C(C)C)cs1, C16H23ClN2O3S

46
CC(=O)c1nc(C(=O)N[C@H]2CCC[C@H](Cl)[C@@]2(CO)C(C)C)cs1
C 3.186 -3.900 -1.594
C 3.626 -3.094 -2.780
O 4.539 -3.414 -3.512
C 2.882 -1.837 -3.050
N 1.885 -1.392 -2.333
C 1.423 -0.211 -2.846
C 0.292 0.521 -2.210
O -0.105 1.586 -2.657
N -0.209 -0.096 -1.120
C -1.338 0.411 -0.365
C -2.302 -0.744 -0.099
C -3.554 -0.286 0.637
C -3.188 0.477 1.901
C -2.243 1.634 1.612
Cl -3.152 2.853 0.625
C -0.934 1.193 0.919
C -0.140 2.420 0.478
O 0.155 3.217 1.623
C -0.101 0.311 1.918
C 1.392 0.243 1.578
C -0.196 0.729 3.391
C 2.081 0.238 -3.960
S 3.317 -0.846 -4.391
H 3.227 -3.290 -0.694
H 3.828 -4.769 -1.498
H 2.149 -4.207 -1.724
H 0.200 -0.985 -0.879
H -1.830 1.128 -1.024
H -2.565 -1.190 -1.059
H -1.795 -1.523 0.480
H -4.176 -1.146 0.887
H -4.143 0.358 -0.017
H -2.696 -0.200 2.603
H -4.081 0.861 2.394
H -1.999 2.184 2.514
H -0.723 2.985 -0.248
H 0.781 2.104 -0.012
H 0.406 4.089 1.318
H -0.499 -0.705 1.850
H 1.867 1.204 1.778
H 1.867 -0.500 2.219
H 1.596 -0.028 0.545
H 0.139 1.755 3.520
H 0.456 0.082 3.980
H -1.197 0.637 3.806
H 1.871 1.141 -4.506

Vibrational wavenumbers, cm⁻¹: 17, 27, 35, 59, 68, 79, 113, 115, 120, 130, 134, 164, 180, 185, 206, 212, 227, 247, 250, 258, 288, 292, 310, 322, 325, 342, 376, 385, 400, 443, 446, 460, 473, 498, 523, 556, 584, 598, 606, 618, 629, 655, 699, 722, 729, 773, 796, 835, 863, 871, 887, 892, 924, 926, 943, 947, 962, 976, 984, 1025, 1045, 1059, 1073, 1079, 1083, 1089, 1101, 1130, 1138, 1152, 1180, 1185, 1207, 1211, 1242, 1260, 1272, 1294, 1308, 1308, 1313, 1328, 1344, 1349, 1356, 1373, 1379, 1395, 1400, 1402, 1403, 1404, 1425, 1465, 1467, 1476, 1485, 1488, 1497, 1501, 1507, 1508, 1520, 1522, 1527, 1537, 1584, 1736, 1751, 3018, 3036, 3042, 3046, 3049, 3052, 3055, 3056, 3070, 3083, 3095, 3103, 3107, 3110, 3115, 3128, 3142, 3144, 3155, 3172, 3264, 3602, 3862
Zero-point energy: 10.357 eV
Entropy at 298.15 K (vibrations below 60 cm^-1 counted as 60): 675.8 J/(mol K)
Rotational constants (GHz): 0.427, 0.112, 0.106

CC(=O)c1nc(C(=O)N[C@H]2CCC[C@@H](Cl)[C@@]2(CO)C(C)C)cs1, C16H23ClN2O3S

46
CC(=O)c1nc(C(=O)N[C@H]2CCC[C@@H](Cl)[C@@]2(CO)C(C)C)cs1
C -4.886 0.355 -2.095
C -4.458 -0.516 -3.239
O -5.211 -0.928 -4.095
C -3.019 -0.883 -3.300
N -2.108 -0.480 -2.455
C -0.887 -0.992 -2.797
C 0.329 -0.684 -1.998
O 1.424 -1.149 -2.306
N 0.100 0.100 -0.937
C 1.140 0.691 -0.111
C 0.748 2.143 0.166
C 1.907 2.910 0.777
C 2.408 2.203 2.027
C 2.735 0.752 1.716
Cl 3.539 0.063 3.176
C 1.553 -0.104 1.175
C 2.177 -1.449 0.759
O 1.254 -2.396 0.253
C 0.421 -0.283 2.240
C 0.619 -1.507 3.143
C -1.007 -0.384 1.692
C -0.878 -1.790 -3.909
S -2.444 -1.908 -4.561
H -4.302 1.273 -2.088
H -5.944 0.574 -2.192
H -4.689 -0.156 -1.153
H -0.858 0.380 -0.800
H 2.031 0.698 -0.748
H 0.440 2.600 -0.775
H -0.110 2.175 0.841
H 2.718 2.978 0.047
H 1.607 3.930 1.016
H 3.306 2.685 2.410
H 1.659 2.251 2.818
H 3.522 0.729 0.959
H 2.955 -1.251 0.016
H 2.657 -1.894 1.628
H 1.328 -2.355 -0.705
H 0.450 0.600 2.884
H 1.593 -1.534 3.618
H 0.481 -2.424 2.572
H -0.135 -1.485 3.931
H -1.102 -1.225 1.007
H -1.350 0.522 1.196
H -1.684 -0.555 2.530
H -0.024 -2.285 -4.338

Vibrational wavenumbers, cm⁻¹: 19, 30, 34, 58, 63, 97, 112, 118, 130, 136, 160, 166, 174, 199, 204, 225, 239, 256, 272, 277, 291, 308, 323, 332, 344, 356, 389, 392, 416, 438, 459, 471, 481, 522, 540, 566, 589, 600, 604, 613, 630, 657, 690, 722, 771, 780, 799, 838, 860, 883, 898, 901, 926, 930, 937, 948, 974, 980, 985, 1018, 1024, 1045, 1069, 1083, 1095, 1100, 1114, 1139, 1146, 1154, 1167, 1178, 1210, 1215, 1244, 1274, 1276, 1289, 1308, 1321, 1331, 1338, 1350, 1359, 1370, 1380, 1389, 1398, 1402, 1402, 1411, 1420, 1426, 1442, 1468, 1476, 1490, 1494, 1496, 1504, 1506, 1509, 1514, 1521, 1531, 1539, 1598, 1713, 1751, 3023, 3027, 3030, 3030, 3038, 3043, 3047, 3051, 3055, 3059, 3085, 3092, 3104, 3107, 3114, 3119, 3128, 3135, 3168, 3174, 3263, 3609, 3780
Zero-point energy: 10.377 eV
Entropy at 298.15 K (vibrations below 60 cm^-1 counted as 60): 666.3 J/(mol K)
Rotational constants (GHz): 0.470, 0.107, 0.103

OCc1nnc(B(O)O)c2nnc(Cl)nc12, C6H5BClN5O3

21
OCc1nnc(B(O)O)c2nnc(Cl)nc12
O -1.723 2.835 -1.235
C -0.713 2.132 -1.926
C 0.014 1.164 -1.031
N 1.316 1.256 -0.949
N 2.032 0.402 -0.153
C 1.446 -0.534 0.562
B 2.440 -1.428 1.443
O 3.755 -1.141 1.381
O 2.007 -2.436 2.225
C 0.027 -0.687 0.509
N -0.590 -1.659 1.231
N -1.878 -1.778 1.152
C -2.550 -0.911 0.336
Cl -4.237 -1.156 0.302
N -2.051 0.053 -0.392
C -0.708 0.170 -0.300
H -2.435 2.214 -1.055
H -1.119 1.591 -2.785
H 0.010 2.859 -2.284
H 3.907 -0.401 0.783
H 1.050 -2.542 2.185

Vibrational wavenumbers, cm⁻¹: 55, 63, 90, 106, 127, 133, 170, 222, 248, 291, 305, 334, 395, 426, 438, 466, 512, 523, 527, 553, 595, 652, 663, 701, 722, 729, 746, 773, 859, 896, 966, 1000, 1002, 1079, 1084, 1110, 1117, 1136, 1212, 1232, 1320, 1353, 1378, 1392, 1420, 1434, 1459, 1499, 1510, 1533, 1586, 1619, 3028, 3144, 3776, 3796, 3812
Zero-point energy: 3.677 eV
Entropy at 298.15 K (vibrations below 60 cm^-1 counted as 60): 488.5 J/(mol K)
Rotational constants (GHz): 0.668, 0.366, 0.240